**Calculated enthalpies of isomers (gas phase, 298.15 K, ±1.1 kJ/mol)**

C15H25N3

isomer: relative enthalpy (kJ/mol)
C[C@@H]([C@H]1CCCCC[C@@H]2CCN[C@@H]21)n1cccn1: 0
C[C@@H]([C@@H]1CCCCC[C@H]2CCN[C@H]21)n1cccn1: 9
C[C@@H]([C@@H]1CCCCC[C@@H]2CCN[C@H]21)n1cccn1: 10
C[C@@H]([C@@H]1CCCCC[C@@H]2CCN[C@@H]21)n1cccn1: 16

C6H11F2N

CC(C)[C@@H]1N[C@H]1C(F)F: 0
CC(C)[C@@H]1N[C@@H]1C(F)F: 1

C12H17OPS

C=C[C@@H](OC/C=C/c1cccs1)P(C)C: 0
C=C[C@@H](OC/C=C\c1cccs1)P(C)C: 4

C11H9F3N2O4

CC(=O)c1cc(OC(F)(F)F)ccc1C(=O)N/C=N\O: 0
CC(=O)c1cc(OC(F)(F)F)ccc1C(=O)N/C=N/O: 14